Reaction enthalpies from bond strengths (calculated, isolated molecules, 298.15 K, bond dissociation enthalpies in kcal/mol, ±0.6 kcal/mol)

CC(=O)OC(N)C(=O)NCC1CC1 + ClCl (chlorine) → Cl (hydrogen chloride) + NC(OC(=O)CCl)C(=O)NCC1CC1: ΔH -22.0 kcal/mol
  broken: H-C in CC(=O)OC(N)C(=O)NCC1CC1 98.8, Cl-Cl in ClCl (chlorine) 57.8
  formed: H-Cl in Cl (hydrogen chloride) 103.0, C-Cl in NC(OC(=O)CCl)C(=O)NCC1CC1 75.6